# Isomers (calculated, isolated molecules, 298.15 K)

## C7H15NO (±0.19 kcal/mol)

isomer: relative enthalpy (kcal/mol)
N[C@H]1CCC[C@@H]1CCO: 0.0
N[C@H]1CCC[C@H]1CCO: 2.0

## C6H14NO2PS (±0.5 kcal/mol)

CP(C)CC(=O)NC[S@](C)=O: 0.0
CP(C)CN(C=O)C[S@](C)=O: 12.9
C/N=C(/CS(C)(=O)=O)P(C)C: 15.1